Bond dissociation enthalpy by substituent (computed, gas phase, 298.15 K, machine-learned potential, ±2 kJ/mol)

| substituent | molecule | product | bond dissociation enthalpy (kJ/mol) |
| --- | --- | --- | --- |
| chloro | COC(=O)CC(=O)Cl | CO[C]=O + [CH2]C(=O)Cl | 359 |
| dimethylamino | COC(=O)CC(=O)N(C)C | CO[C]=O + [CH2]C(=O)N(C)C | 374 |
| isopropenyl | C=C(C)C(=O)CC(=O)OC | [CH2]C(=O)C(=C)C + CO[C]=O | 363 |
| H | COC(=O)CC=O | CO[C]=O + [CH2]C=O | 354 |
| benzyl | COC(=O)CC(=O)Cc1ccccc1 | CO[C]=O + [CH2]C(=O)Cc1ccccc1 | 365 |
| phenyl | COC(=O)CC(=O)c1ccccc1 | CO[C]=O + [CH2]C(=O)c1ccccc1 | 362 |
| mercapto | COC(=O)CC(=O)S | CO[C]=O + [CH2]C(=O)S | 360 |
| tert-butyl | COC(=O)CC(=O)C(C)(C)C | CO[C]=O + [CH2]C(=O)C(C)(C)C | 360 |
| hydroxymethyl | COC(=O)CC(=O)CO | CO[C]=O + [CH2]C(=O)CO | 359 |
| acetoxy | COC(=O)CC(=O)OC(C)=O | CO[C]=O + [CH2]C(=O)OC(C)=O | 368 |

| substituent | molecule | product | bond dissociation enthalpy (kJ/mol) |
| --- | --- | --- | --- |
| methoxycarbonyl | COC(=O)CC(O)(O)c1ccc([N+](=O)[O-])cc1 | COC(=O)CC([O])(O)c1ccc([N+](=O)[O-])cc1 + [H] | 461 |
| cyano | N#CCC(O)(O)c1ccc([N+](=O)[O-])cc1 | N#CCC([O])(O)c1ccc([N+](=O)[O-])cc1 + [H] | 459 |
| carboxymethyl | O=C(O)CCC(O)(O)c1ccc([N+](=O)[O-])cc1 | [O]C(O)(CCC(=O)O)c1ccc([N+](=O)[O-])cc1 + [H] | 457 |
| allyl | C=CCCC(O)(O)c1ccc([N+](=O)[O-])cc1 | C=CCCC([O])(O)c1ccc([N+](=O)[O-])cc1 + [H] | 449 |
| chloro | O=[N+]([O-])c1ccc(C(O)(O)CCl)cc1 | [O]C(O)(CCl)c1ccc([N+](=O)[O-])cc1 + [H] | 460 |
| H | CC(O)(O)c1ccc([N+](=O)[O-])cc1 | CC([O])(O)c1ccc([N+](=O)[O-])cc1 + [H] | 452 |

| substituent | molecule | product | bond dissociation enthalpy (kJ/mol) |
| --- | --- | --- | --- |
| fluoromethyl | NC(CCF)C(F)(F)F | N[CH]C(F)(F)F + [CH2]CF | 350 |
| H | CC(N)C(F)(F)F | [CH3] + N[CH]C(F)(F)F | 354 |
| propynyl | CC#CCC(N)C(F)(F)F | [CH2]C#CC + N[CH]C(F)(F)F | 299 |
| 2-oxopropyl | CC(=O)CCC(N)C(F)(F)F | [CH2]CC(C)=O + N[CH]C(F)(F)F | 355 |
| carboxy | NC(CC(=O)O)C(F)(F)F | N[CH]C(F)(F)F + [CH2]C(=O)O | 332 |
| benzyl | NC(CCc1ccccc1)C(F)(F)F | N[CH]C(F)(F)F + [CH2]Cc1ccccc1 | 356 |
| hydroxy | NC(CO)C(F)(F)F | N[CH]C(F)(F)F + [CH2]O | 341 |